Geometry (calculated, isolated molecules, Å, at the energy minimum)

14
C4H4O5S
H -1.0059 3.1301 0.2171
O -0.7800 -0.2980 -1.7441
C -0.7591 1.3851 0.8265
O 2.2495 -0.1385 0.4475
O 0.8237 2.3996 -0.6514
H -0.6344 -1.8155 0.6275
O -1.4483 2.5154 0.8229
C 0.4654 1.4026 -0.0825
S 0.4365 -1.0603 -1.3656
O -1.0239 0.4196 1.4863
H -0.5078 -3.0855 -0.6364
H 0.9350 -2.6456 0.3232
C 0.0066 -2.2826 -0.1154
C 1.2429 0.0737 -0.1557
SMILES: C[S@@](=O)C(=O)C(=O)C(=O)O

14
C4H4F2O3S
C -0.2888 0.7575 2.0683
C 0.4657 -0.0415 -1.5918
H -1.0643 0.0838 1.7141
O 1.4234 -0.9181 0.8630
C 0.3606 1.0548 -0.5044
F -1.3895 -0.9801 -0.5231
S 1.1884 0.5348 1.0661
O -0.1311 2.1256 -0.6881
O 1.1790 0.1132 -2.5414
H -0.0075 0.5247 3.0916
F -0.9467 -1.6478 -2.5614
H -0.5912 1.7998 1.9826
H 0.1929 -2.1134 -0.9826
C -0.3908 -1.2933 -1.3929
SMILES: C[S@@](=O)C(=O)C(=O)C(F)F

15
C4H5NO4S
C -1.3766 0.0377 -2.0555
O 0.7962 1.3896 2.0062
O 0.7203 2.1256 -1.0007
H -2.3445 -0.3242 -2.3919
C 1.0739 -0.7029 0.8319
N 1.4549 -1.2918 1.9710
C 0.1050 1.3825 -0.2983
H -0.9616 0.7427 -2.7742
C 0.6666 0.7545 0.9945
O 1.0406 -1.1990 -0.2792
H -0.6897 -0.7791 -1.8513
H 1.4134 -0.7737 2.8303
S -1.6734 0.9363 -0.5246
O -1.9240 -0.0334 0.5709
H 1.6990 -2.2647 1.9708
SMILES: C[S@@](=O)C(=O)C(=O)C(N)=O

15
C5H5NO3S
O -2.3209 1.6367 -0.5019
H 3.0137 -0.6203 -0.9436
H 1.8608 -0.8109 0.4176
O 0.1259 -0.7588 -1.8149
S 0.9602 0.4087 -1.4320
C 2.2695 -0.1284 -0.3234
N -0.0125 -1.4652 1.9801
O 0.4367 2.1173 0.5984
H 2.6877 0.7625 0.1421
H -1.9361 -1.1670 -0.4872
C -1.8707 -0.5320 0.3979
C -0.8585 -1.0825 1.2918
C -1.5027 0.8555 -0.1018
C -0.0119 1.2670 -0.1099
H -2.8412 -0.4825 0.8868
SMILES: C[S@@](=O)C(=O)C(=O)CC#N